Calculated vibrations (gas phase, harmonic):

OCc1ncccc1-c1ccc(C(F)(F)F)cc1, C13H10F3NO:

Frequencies (harmonic, cm-1): 2, 33, 43, 68, 80, 122, 156, 195, 212, 246, 278, 338, 392, 405, 412, 425, 441, 476, 502, 543, 562, 588, 616, 621, 646, 660, 734, 755, 762, 796, 820, 840, 858, 866, 968, 980, 994, 996, 1023, 1033, 1041, 1090, 1092, 1109, 1127, 1141, 1180, 1206, 1208, 1212, 1247, 1272, 1290, 1312, 1331, 1342, 1346, 1359, 1430, 1454, 1484, 1492, 1512, 1562, 1614, 1626, 1636, 1669, 3000, 3064, 3182, 3186, 3188, 3194, 3209, 3215, 3217, 3696
Zero-point energy: 544.4 kJ/mol
Entropy at 298.15 K (vibrations below 60 cm^-1 counted as 60): 519.1 J/(mol K)
Rotational constants (GHz): 1.015, 0.187, 0.169

C=C/C=C(\C(=O)c1ccccc1)C1CCC1, C15H16O:

Frequencies (harmonic, cm-1): 22, 45, 49, 70, 102, 118, 150, 166, 182, 232, 274, 308, 319, 348, 411, 428, 437, 503, 546, 624, 646, 661, 688, 701, 728, 752, 785, 799, 850, 867, 908, 916, 930, 938, 942, 957, 966, 987, 1000, 1014, 1017, 1020, 1035, 1050, 1058, 1100, 1134, 1162, 1174, 1193, 1198, 1215, 1247, 1258, 1261, 1270, 1277, 1289, 1328, 1330, 1344, 1350, 1393, 1458, 1483, 1483, 1491, 1517, 1525, 1627, 1638, 1646, 1691, 1711, 3052, 3055, 3062, 3072, 3118, 3123, 3137, 3144, 3146, 3176, 3183, 3192, 3200, 3207, 3212, 3243
Zero-point energy: 703.8 kJ/mol
Entropy at 298.15 K (vibrations below 60 cm^-1 counted as 60): 512.9 J/(mol K)
Rotational constants (GHz): 0.741, 0.366, 0.307

CC(=O)O[C@H]1CCCCN1, C7H13NO2:

Frequencies (harmonic, cm-1): 50, 73, 91, 128, 203, 235, 292, 366, 399, 449, 492, 530, 605, 634, 709, 782, 822, 846, 862, 905, 928, 946, 965, 1031, 1071, 1072, 1077, 1083, 1141, 1178, 1198, 1221, 1286, 1300, 1315, 1354, 1375, 1380, 1393, 1397, 1414, 1441, 1479, 1480, 1488, 1490, 1501, 1517, 1518, 1778, 2971, 3038, 3042, 3055, 3064, 3088, 3092, 3095, 3109, 3115, 3140, 3179, 3567
Zero-point energy: 531.4 kJ/mol
Entropy at 298.15 K (vibrations below 60 cm^-1 counted as 60): 411.0 J/(mol K)
Rotational constants (GHz): 2.533, 0.883, 0.829

O/N=C/[C@H]1CCC[C@@H]2CCC[C@H]21, C10H17NO:

Frequencies (harmonic, cm-1): 50, 66, 89, 150, 168, 206, 285, 306, 332, 337, 393, 395, 454, 505, 560, 565, 624, 680, 767, 804, 850, 869, 891, 916, 928, 938, 963, 972, 982, 1025, 1034, 1054, 1076, 1093, 1110, 1129, 1142, 1184, 1210, 1222, 1240, 1263, 1275, 1284, 1286, 1312, 1318, 1327, 1328, 1348, 1351, 1366, 1377, 1387, 1399, 1406, 1454, 1488, 1493, 1495, 1502, 1505, 1522, 1698, 2977, 2992, 3012, 3024, 3029, 3036, 3047, 3060, 3065, 3069, 3077, 3081, 3088, 3098, 3115, 3116, 3846
Zero-point energy: 684.8 kJ/mol
Entropy at 298.15 K (vibrations below 60 cm^-1 counted as 60): 439.7 J/(mol K)
Rotational constants (GHz): 1.237, 0.719, 0.529

O/N=C\[C@H]1CCC[C@H]2CCC[C@@H]21, C10H17NO:

Frequencies (harmonic, cm-1): 28, 72, 92, 156, 168, 193, 254, 327, 336, 397, 402, 426, 479, 500, 561, 578, 626, 718, 772, 834, 857, 867, 883, 900, 913, 919, 938, 960, 988, 1021, 1039, 1069, 1084, 1100, 1134, 1141, 1145, 1168, 1205, 1218, 1238, 1265, 1278, 1278, 1297, 1318, 1321, 1329, 1333, 1344, 1350, 1366, 1372, 1380, 1391, 1406, 1419, 1489, 1491, 1494, 1500, 1503, 1521, 1708, 2963, 2983, 3013, 3015, 3025, 3037, 3039, 3052, 3064, 3069, 3079, 3088, 3088, 3096, 3114, 3152, 3846
Zero-point energy: 685.4 kJ/mol
Entropy at 298.15 K (vibrations below 60 cm^-1 counted as 60): 436.9 J/(mol K)
Rotational constants (GHz): 1.428, 0.675, 0.500

NC(=O)[C@H]1CNC[C@H]2NCC[C@@H]21, C8H15N3O:

Frequencies (harmonic, cm-1): 21, 77, 104, 125, 139, 182, 228, 309, 346, 356, 362, 451, 480, 522, 584, 598, 608, 648, 755, 782, 813, 867, 894, 928, 939, 950, 964, 1004, 1028, 1058, 1076, 1102, 1122, 1142, 1157, 1170, 1185, 1187, 1221, 1244, 1252, 1276, 1288, 1303, 1320, 1340, 1354, 1378, 1389, 1399, 1426, 1440, 1448, 1482, 1501, 1507, 1515, 1534, 1626, 1760, 2947, 2974, 2978, 3028, 3034, 3040, 3046, 3076, 3080, 3081, 3114, 3549, 3557, 3608, 3753
Zero-point energy: 628.8 kJ/mol
Entropy at 298.15 K (vibrations below 60 cm^-1 counted as 60): 439.4 J/(mol K)
Rotational constants (GHz): 1.353, 0.785, 0.563